A relaxed molecule: calculated positions (Å); atoms in the order of the SMILES, hydrogens last

C=C[C@@H](S/C=C/CN)C(N)=O

Double bonds: C1=C2, C5=C6, C9=O11

Angles: C1–C2–C3 123°, C2–C3–S4 108°, C2–C3–C9 111°, S4–C3–C9 112°, C3–S4–C5 99°, S4–C5–C6 123°, C5–C6–C7 123°, C6–C7–N8 114°, C3–C9–N10 116°, C3–C9–O11 121°, N10–C9–O11 124°

C3 [C@@H]: H15, S4, C9 clockwise seen from C2
C5=C6 E: S4 and C7 on opposite sides

23
C=C[C@@H](S/C=C/CN)C(N)=O
C -3.950 -1.353 -0.669
C -2.990 -0.877 0.120
C -1.565 -0.734 -0.320
S -1.148 1.041 -0.316
C 0.532 0.931 -0.813
C 1.505 1.660 -0.259
C 2.929 1.630 -0.730
N 3.883 1.149 0.267
C -0.630 -1.553 0.569
N -0.437 -1.065 1.823
O -0.157 -2.599 0.175
H -3.741 -1.661 -1.684
H -4.965 -1.451 -0.314
H -3.213 -0.576 1.137
H -1.444 -1.122 -1.329
H 0.739 0.272 -1.651
H 1.276 2.298 0.589
H 3.241 2.631 -1.031
H 3.005 0.995 -1.613
H 3.894 1.764 1.071
H 3.596 0.238 0.603
H 0.246 -1.535 2.389
H -0.600 -0.086 1.986